**Calculated conformers (gas phase, atoms numbered as in the SMILES, hydrogens last, ±0.4 kJ/mol)**

COc1ccnc(-c2ccccc2)c1:

conformer: shape | relative energy (kJ/mol)
1: C1-O2-C3-C4 178°; N6-C7-C8-C9 -29° | 0.00
2: C1-O2-C3-C4 0°; N6-C7-C8-C9 -153° | 0.13

COc1ccnc(C(C)(C)C)c1:

1: C1-O2-C3-C4 0°; N6-C7-C8-C9 180° | 0.00
2: C1-O2-C3-C4 180°; N6-C7-C8-C9 180° | 0.60
3: C1-O2-C3-C4 180°; N6-C7-C8-C9 120° | 4.05
4: C1-O2-C3-C4 180°; N6-C7-C8-C9 -13° | 4.45
5: C1-O2-C3-C4 0°; N6-C7-C8-C9 0° | 4.84

COc1ccnc(C(F)(F)F)c1:

1: C1-O2-C3-C4 -180°; N6-C7-C8-F9 -59° | 0.00
2: C1-O2-C3-C4 1°; N6-C7-C8-F9 -60° | 0.38

COc1ccnc(C(N)=O)c1:

1: C1-O2-C3-C4 180°; N6-C7-C8-N9 0°; C7-C8-N9-H17 -1° | 0.00
2: C1-O2-C3-C4 0°; N6-C7-C8-N9 0°; C7-C8-N9-H17 180° | 4.00